Calculated proton affinities (gas phase, 298.15 K, ±0.02 eV)

CC(C)OC(=O)CCF:

ion formed: atom, proton affinity (eV)
- CC(C)OC(=[OH+])CCF: O, 8.853
- CC(C)[OH+]C(=O)CCF: O, 8.155

C=CC(C)NC=CSC:

- C=CC(C)[NH2+]C=CSC: N, 9.646
- C=CC(C)NC=C[SH+]C: S, 9.195

CC(=O)OC(CS)=NO:

- CC(=O)OC(CS)=[NH+]O: N, 9.084
- CC(=[OH+])OC(CS)=NO: O, 8.695

OB(O)C1C=COC=C1:

- OB(O)C1C=C[OH+]C=C1: O, 8.245
- OB([OH2+])C1C=COC=C1: O, 8.182

OCOCc1ccccc1:

- OC[OH+]Cc1ccccc1: O, 8.531
- [OH2+]COCc1ccccc1: O, 8.512

CC(=O)NC=NOC(=O)C[Si](C)(C)C:

- CC(=O)NC=[NH+]OC(=O)C[Si](C)(C)C: N, 9.489
- CC(=O)NC=NOC(=[OH+])C[Si](C)(C)C: O, 9.343
- CC(=[OH+])NC=NOC(=O)C[Si](C)(C)C: O, 9.210

CN(C)c1ccc(C#N)nc1:

- CN(C)c1ccc(C#N)[nH+]c1: N, 9.549
- C[NH+](C)c1ccc(C#N)nc1: N, 9.040
- CN(C)c1ccc(C#[NH+])nc1: N, 8.908

COC(C)CS:

- C[OH+]C(C)CS: O, 8.715
- COC(C)C[SH2+]: S, 8.531